Calculated forces (±0.2 kcal/mol/Å), one bond to hydrogen stretched or pressed. Atoms in the order of the SMILES, hydrogens last

molecule	bond	relaxed length (Å)	length (Å)	force on H, away from its neighbour (kcal/mol/Å)	energy above the relaxed shape (kcal/mol)
O=C(/C=C\[C@H](O)c1ccc(Cl)cc1)B(O)O	C12–H23	1.080	1.296	-97.6	12.9
C#C[C@H](C=C)N/C=C/CC(C)=O	C11–H25	1.086	0.998	88.4	3.6
C=C/C=C(\C(N)=O)C(=O)c1cccs1	C1–H15	1.083	1.191	-63.7	3.8
C1CC1[C@H]1CS1	C1–H7	1.079	1.187	-64.5	3.9
F[C@H](C[SiH3])Cc1ccccc1	C3–H14	1.092	1.310	-90.1	12.1
C=C(C)[C@H](O)C(=O)CC(C)(C)C	C11–H27	1.091	1.309	-90.3	12.1
C[Si](C)(C)CC(=N)O	C4–H15	1.091	0.960	146.7	8.4